Spiral of single atoms of Li, Li28, computed

Start (Å):
Li (-1.72, -0.02, -0.11); Li (-1.36, -1.59, -0.04); Li (0.02, -2.48, 0.01); Li (1.68, -2.12, -0.03); Li (2.91, -1.08, 0.00); Li (3.28, 0.64, 0.05); Li (2.81, 2.31, -0.02); Li (1.51, 3.38, 0.03); Li (0.14, 4.07, -0.01); Li (-1.57, 4.02, 0.03); Li (-3.13, 3.30, -0.01); Li (-4.10, 1.96, 0.05); Li (-4.65, 0.56, 0.00); Li (-4.82, -1.30, -0.00); Li (-4.29, -2.80, 0.05); Li (-3.23, -4.26, -0.06); Li (-1.86, -5.09, -0.01); Li (-0.17, -5.50, 0.02); Li (1.41, -5.67, 0.04); Li (3.08, -5.15, -0.08); Li (4.45, -4.19, 0.11); Li (5.54, -3.00, 0.02); Li (6.33, -1.33, -0.03); Li (6.45, 0.32, -0.05); Li (6.33, 1.84, -0.03); Li (5.73, 3.44, 0.02); Li (4.69, 4.82, 0.01); Li (3.65, 6.09, -0.03)

Relaxed: Li28
Energy released: 1206 kcal/mol, ±2%

Heated to 2200 K, 1.5 ps at each temperature: Li8, Li4, Li3, Li2 and 11 Li